Proton affinities (calculated, gas phase, 298.15 K, machine-learned potential, ±0.5 kcal/mol)

**CC(C)c1ccc(C(N)=O)o1**

ion formed,atom,proton affinity (kcal/mol)
CC(C)c1ccc(C(N)=[OH+])o1,O,215.9

**NC1CN(Cl)CCO1**

ion formed,atom,proton affinity (kcal/mol)
[NH3+]C1CN(Cl)CCO1,N,213.3
NC1C[NH+](Cl)CCO1,N,208.6